Bond lengths and angles of C=C(/C=C\B(O)O)c1ccc(Cl)cc1, computed (gas phase, atoms numbered as in the SMILES, hydrogens last)

bond: length (Å)
- C1=C2: 1.343
- C2-C3: 1.480
- C3=C4: 1.343
- C4-B5: 1.567
- B5-O6: 1.362
- B5-O7: 1.363
- C2-C8: 1.481
- C8:C9: 1.398
- C9:C10: 1.387
- C10:C11: 1.390
- C11-Cl12: 1.730
- C11:C13: 1.387
- C13:C14: 1.389
- C14:C8: 1.397

angle: value (degrees)
- C1-C2-C3: 121.3
- C1-C2-C8: 122.2
- C3-C2-C8: 116.5
- C2-C3-C4: 127.0
- C3-C4-B5: 129.1
- C4-B5-O6: 126.2
- C4-B5-O7: 115.8
- O6-B5-O7: 118.0
- C2-C8-C9: 121.6
- C2-C8-C14: 119.9
- C9-C8-C14: 118.4
- C8-C9-C10: 121.1
- C9-C10-C11: 119.2
- C10-C11-Cl12: 119.5